# Tautomers, computed (isolated molecules, 298.15 K, ±1.5 kJ/mol)

tautomer A       tautomer B       ΔH (A to B) (kJ/mol)  ΔG (A to B) (kJ/mol)
CS(=O)CC=CO      CS(=O)CCC=O      -11.5                 -14.5
CS(=O)CCC=C(O)O  CS(=O)CCCC(=O)O  -80.3                 -80.9